**Bonds broken and formed (calculated, isolated molecules, 298.15 K, bond dissociation enthalpies in kJ/mol, ±3 kJ/mol)**

N#CCC1=CCCC1c1ccncc1 + Cl (hydrogen chloride) → N#CCCl + C1=CC(c2ccncc2)CC1: ΔH 71 kJ/mol
  broken: C-C in N#CCC1=CCCC1c1ccncc1 416, Cl-H in Cl (hydrogen chloride) 431
  formed: C-Cl in N#CCCl 297, C-H in C1=CC(c2ccncc2)CC1 479

N#Cc1ccc(C2CCC=C2c2ccco2)cc1 + ClCl (chlorine) → N#Cc1ccc(Cl)cc1 + ClC1CCC=C1c1ccco1: ΔH -84 kJ/mol
  broken: C-C in N#Cc1ccc(C2CCC=C2c2ccco2)cc1 381, Cl-Cl in ClCl (chlorine) 242
  formed: C-Cl in N#Cc1ccc(Cl)cc1 404, C-Cl in ClC1CCC=C1c1ccco1 303